Computed bonds broken and formed (gas phase, 298.15 K, bond dissociation enthalpies in kJ/mol, ±3 kJ/mol):

C=C(COC=CCC(C)=O)c1ccco1 + water, O -> 2-hydroxyfuran, Oc1ccco1 + C=CCOC=CCC(C)=O; broken C-C in C=C(COC=CCC(C)=O)c1ccco1 528, O-H in water, O 496; formed C-O in 2-hydroxyfuran, Oc1ccco1 494, C-H in C=CCOC=CCC(C)=O 456; ΔH 1024 - 950 = 74 kJ/mol